**Reaction energies (calculated, gas phase, 298.15 K, ±2 to 5 kJ/mol)**

reaction: type | heat of reaction (kJ/mol) | ΔG (kJ/mol)
OCc1cccc(Cc2ccccc2)c1 = O=Cc1cccc(Cc2ccccc2)c1 + hydrogen, [H][H]: loss of hydrogen from the alcohol | 57 | 22
OCc1cccc(Cc2ccccc2)c1 + methane, C = methanol, CO + Cc1cccc(Cc2ccccc2)c1: exchange of groups with methane | 20 | 9
OCc1cccc(Cc2ccccc2)c1 + nitric acid, O[N+](=O)[O-] = O=[N+]([O-])c1cccc(Cc2cccc(CO)c2)c1 + water, O: nitration of the aromatic ring with nitric acid | -129 | -122
OCc1cccc(Cc2ccccc2)c1 + methane, C = Cc1cccc(CO)c1 + toluene, Cc1ccccc1: exchange of groups with methane | 11 | -5
OCc1cccc(Cc2ccccc2)c1 + nitric acid, O[N+](=O)[O-] = O=[N+]([O-])c1ccc(Cc2cccc(CO)c2)cc1 + water, O: nitration of the aromatic ring with nitric acid | -129 | -122
OCc1cccc(Cc2ccccc2)c1 + chlorine, ClCl = OCc1ccc(Cl)c(Cc2ccccc2)c1 + hydrogen chloride, Cl: chlorination of the aromatic ring | -126 | -123
OCc1cccc(Cc2ccccc2)c1 + chlorine, ClCl = OCc1cccc(C(Cl)c2ccccc2)c1 + hydrogen chloride, Cl: chlorination of a saturated carbon | -117 | -114
OCc1cccc(Cc2ccccc2)c1 + chlorine, ClCl = OCc1cccc(Cc2ccc(Cl)cc2)c1 + hydrogen chloride, Cl: chlorination of the aromatic ring | -123 | -120
CC(C)c1cnc(CO)nc1 + chlorine, ClCl = CC(C)c1cnc(C(O)Cl)nc1 + hydrogen chloride, Cl: chlorination of a saturated carbon | -135 | -132
CC(C)c1cnc(CO)nc1 + methane, C = ethane, CC + CCc1cnc(CO)nc1: exchange of groups with methane | 16 | 11
CC(C)c1cnc(CO)nc1 + chlorine, ClCl = CC(C)(Cl)c1cnc(CO)nc1 + hydrogen chloride, Cl: chlorination of a saturated carbon | -126 | -121
CC(C)c1cnc(CO)nc1 + nitric acid, O[N+](=O)[O-] = CC(C)c1cnc(CO)nc1[N+](=O)[O-] + water, O: nitration of the aromatic ring with nitric acid | -106 | -101
CC(C)c1cnc(CO)nc1 + methane, C = propane, CCC + Cc1cnc(CO)nc1: exchange of groups with methane | 16 | 5
CC(C)c1cnc(CO)nc1 = CC(C)c1cnc(C=O)nc1 + hydrogen, [H][H]: loss of hydrogen from the alcohol | 93 | 57
CC(C)c1cnc(CO)nc1 + chlorine, ClCl = CC(C)c1cnc(CO)nc1Cl + hydrogen chloride, Cl: chlorination of the aromatic ring | -129 | -126
C#Cc1cccc(S(=O)(=O)NCC(F)(F)F)c1 + chlorine, ClCl = C#Cc1cc(Cl)cc(S(=O)(=O)NCC(F)(F)F)c1 + hydrogen chloride, Cl: chlorination of the aromatic ring | -117 | -114
C#Cc1cccc(S(=O)(=O)NCC(F)(F)F)c1 + chlorine, ClCl = C#Cc1cccc(S(=O)(=O)NC(Cl)C(F)(F)F)c1 + hydrogen chloride, Cl: chlorination of a saturated carbon | -111 | -107
C#Cc1cccc(S(=O)(=O)NCC(F)(F)F)c1 + methane, C = C#Cc1cccc(S(=O)(=O)NCC)c1 + fluoroform, FC(F)F: exchange of groups with methane | 23 | 14
C#Cc1cccc(S(=O)(=O)NCC(F)(F)F)c1 + nitric acid, O[N+](=O)[O-] = C#Cc1cccc(S(=O)(=O)NCC(F)(F)F)c1[N+](=O)[O-] + water, O: nitration of the aromatic ring with nitric acid | -94 | -85
C#Cc1cccc(S(=O)(=O)NCC(F)(F)F)c1 + chlorine, ClCl = C#Cc1cccc(S(=O)(=O)NCC(F)(F)F)c1Cl + hydrogen chloride, Cl: chlorination of the aromatic ring | -110 | -105
C#Cc1cccc(S(=O)(=O)NCC(F)(F)F)c1 + nitric acid, O[N+](=O)[O-] = C#Cc1cc([N+](=O)[O-])cc(S(=O)(=O)NCC(F)(F)F)c1 + water, O: nitration of the aromatic ring with nitric acid | -115 | -109
C#Cc1cccc(S(=O)(=O)NCC(F)(F)F)c1 + hydrogen, [H][H] = C=Cc1cccc(S(=O)(=O)NCC(F)(F)F)c1: hydrogenation of the C#C bond to C=C | -174 | -138
C#Cc1cccc(S(=O)(=O)NCC(F)(F)F)c1 + methane, C = acetylene, C#C + Cc1cccc(S(=O)(=O)NCC(F)(F)F)c1: exchange of groups with methane | 29 | 26
O=C(Nc1ccoc1)Nc1cc2ccccc2cn1 + water, O = Nc1ccoc1 + O=C(O)Nc1cc2ccccc2cn1: hydrolysis of the C(=O)-N bond | 21 | 11
O=C(Nc1ccoc1)Nc1cc2ccccc2cn1 + nitric acid, O[N+](=O)[O-] = O=C(Nc1ccoc1)Nc1cc2cc([N+](=O)[O-])ccc2cn1 + water, O: nitration of the aromatic ring with nitric acid | -120 | -113
O=C(Nc1ccoc1)Nc1cc2ccccc2cn1 + water, O = Nc1cc2ccccc2cn1 + O=C(O)Nc1ccoc1: hydrolysis of the C(=O)-N bond | 13 | 4
O=C(Nc1ccoc1)Nc1cc2ccccc2cn1 + chlorine, ClCl = O=C(Nc1ccoc1)Nc1cc2c(Cl)cccc2cn1 + hydrogen chloride, Cl: chlorination of the aromatic ring | -121 | -118
O=C(Nc1ccoc1)Nc1cc2ccccc2cn1 + chlorine, ClCl = O=C(Nc1ccoc1)Nc1cc2cc(Cl)ccc2cn1 + hydrogen chloride, Cl: chlorination of the aromatic ring | -122 | -119
O=C(Nc1ccoc1)Nc1cc2ccccc2cn1 + nitric acid, O[N+](=O)[O-] = O=C(Nc1coc([N+](=O)[O-])c1)Nc1cc2ccccc2cn1 + water, O: nitration of the aromatic ring with nitric acid | -111 | -104
COC(=O)CBCc1ccccc1 + chlorine, ClCl = COC(=O)CBC(Cl)c1ccccc1 + hydrogen chloride, Cl: chlorination of a saturated carbon | -117 | -115
COC(=O)CBCc1ccccc1 + chlorine, ClCl = COC(=O)CBCc1ccc(Cl)cc1 + hydrogen chloride, Cl: chlorination of the aromatic ring | -124 | -123
COC(=O)CBCc1ccccc1 + nitric acid, O[N+](=O)[O-] = COC(=O)CBCc1cccc([N+](=O)[O-])c1 + water, O: nitration of the aromatic ring with nitric acid | -122 | -115
COC(=O)CBCc1ccccc1 + chlorine, ClCl = COC(=O)C(Cl)BCc1ccccc1 + hydrogen chloride, Cl: chlorination of a saturated carbon | -101 | -100
COC(=O)CBCc1ccccc1 + chlorine, ClCl = COC(=O)CBCc1ccccc1Cl + hydrogen chloride, Cl: chlorination of the aromatic ring | -135 | -129
COC(=O)CBCc1ccccc1 + water, O = methanol, CO + O=C(O)CBCc1ccccc1: hydrolysis of the C(=O)-O bond | 26 | 19
COC(=O)CBCc1ccccc1 + methane, C = CBCc1ccccc1 + methyl acetate, COC(C)=O: exchange of groups with methane | 15 | -2
C#Cc1ccc(OC(C)=O)cc1 + nitric acid, O[N+](=O)[O-] = C#Cc1ccc(OC(C)=O)c([N+](=O)[O-])c1 + water, O: nitration of the aromatic ring with nitric acid | -107 | -99
C#Cc1ccc(OC(C)=O)cc1 + chlorine, ClCl = C#Cc1ccc(OC(=O)CCl)cc1 + hydrogen chloride, Cl: chlorination of a saturated carbon | -95 | -90
C#Cc1ccc(OC(C)=O)cc1 + chlorine, ClCl = C#Cc1ccc(OC(C)=O)cc1Cl + hydrogen chloride, Cl: chlorination of the aromatic ring | -116 | -114
C#Cc1ccc(OC(C)=O)cc1 + chlorine, ClCl = C#Cc1ccc(OC(C)=O)c(Cl)c1 + hydrogen chloride, Cl: chlorination of the aromatic ring | -117 | -114
C#Cc1ccc(OC(C)=O)cc1 + water, O = C#Cc1ccc(O)cc1 + acetic acid, CC(=O)O: hydrolysis of the C(=O)-O bond | -11 | -15
C#Cc1ccc(OC(C)=O)cc1 + nitric acid, O[N+](=O)[O-] = C#Cc1ccc(OC(C)=O)cc1[N+](=O)[O-] + water, O: nitration of the aromatic ring with nitric acid | -103 | -96
C#Cc1ccc(OC(C)=O)cc1 + hydrogen, [H][H] = C=Cc1ccc(OC(C)=O)cc1: hydrogenation of the C#C bond to C=C | -171 | -134
C#Cc1ccc(OC(C)=O)cc1 + methane, C = acetylene, C#C + CC(=O)Oc1ccc(C)cc1: exchange of groups with methane | 34 | 30
C[Si](C)(C)CC=Cc1ccc(C#N)cc1 + bromine, BrBr = C[Si](C)(C)CC(Br)C(Br)c1ccc(C#N)cc1: addition of bromine to the C=C bond | -100 | -48
C[Si](C)(C)CC=Cc1ccc(C#N)cc1 + methane, C = C=CC[Si](C)(C)C + Cc1ccc(C#N)cc1: exchange of groups with methane | 32 | 17
C[Si](C)(C)CC=Cc1ccc(C#N)cc1 + chlorine, ClCl = C[Si](C)(C)C(Cl)C=Cc1ccc(C#N)cc1 + hydrogen chloride, Cl: chlorination of a saturated carbon | -117 | -115
C[Si](C)(C)CC=Cc1ccc(C#N)cc1 + water, O = C[Si](C)(C)CC=Cc1ccc(C(N)=O)cc1: addition of water to the C≡N bond | -72 | -24
C[Si](C)(C)CC=Cc1ccc(C#N)cc1 + nitric acid, O[N+](=O)[O-] = C[Si](C)(C)CC=Cc1ccc(C#N)cc1[N+](=O)[O-] + water, O: nitration of the aromatic ring with nitric acid | -106 | -98
C[Si](C)(C)CC=Cc1ccc(C#N)cc1 + hydrogen bromide, Br = C[Si](C)(C)CC(Br)Cc1ccc(C#N)cc1: addition of hydrogen bromide to the C=C bond | -56 | -9
C[Si](C)(C)CC=Cc1ccc(C#N)cc1 + hydrogen chloride, Cl = C[Si](C)(C)CCC(Cl)c1ccc(C#N)cc1: addition of hydrogen chloride to the C=C bond | -42 | 4
C[Si](C)(C)CC=Cc1ccc(C#N)cc1 + chlorine, ClCl = C[Si](C)(C)CC=Cc1ccc(C#N)c(Cl)c1 + hydrogen chloride, Cl: chlorination of the aromatic ring | -115 | -112
CC(=O)OC(C)CCBr + methane, C = bromomethane, CBr + CCC(C)OC(C)=O: exchange of groups with methane | 18 | 11
CC(=O)OC(C)CCBr + chlorine, ClCl = CC(CCBr)OC(=O)CCl + hydrogen chloride, Cl: chlorination of a saturated carbon | -96 | -91
CC(=O)OC(C)CCBr + hydrogen chloride, Cl = CC(=O)OC(C)CCCl + hydrogen bromide, Br: exchange of bromine for chlorine | 9 | 9
CC(=O)OC(C)CCBr = C=CC(C)OC(C)=O + hydrogen bromide, Br: loss of hydrogen bromide | 78 | 31
CC(=O)OC(C)CCBr + ammonia, N = CC(=O)OC(C)CCN + hydrogen bromide, Br: exchange of bromine for amino | 19 | 22
CC(=O)OC(C)CCBr + water, O = acetic acid, CC(=O)O + CC(O)CCBr: hydrolysis of the C(=O)-O bond | 15 | 8
CC(=O)OC(C)CCBr + chlorine, ClCl = CC(=O)OC(C)(Cl)CCBr + hydrogen chloride, Cl: chlorination of a saturated carbon | -116 | -113